**Heats of reaction (calculated, gas phase, 298.15 K, machine-learned potential, ±0.02 eV)**

reaction	heat of reaction (eV)
CCCC(=O)OCCN + chlorine (ClCl) → CCCC(=O)OCC(N)Cl + hydrogen chloride (Cl)	-1.476
CCCC(=O)OCCN + methane (C) → CC(=O)OCCN + propane (CCC)	0.117
C#CCC=C=O + chlorine (ClCl) → C#CC(Cl)C=C=O + hydrogen chloride (Cl)	-1.162
C#CCC=C=O + methane (C) → propyne (C#CC) + CC=C=O	0.006